## Bond dissociation enthalpy by substituent (calculated, gas phase, 298.15 K, from a machine-learned potential, ±2 kJ/mol)

substituent: molecule | product | bond dissociation enthalpy (kJ/mol)
ethynyl: C#CC(NC(=O)c1ccccc1)OC | C#C[CH]OC + [NH]C(=O)c1ccccc1 | 339.7
methoxycarbonyl: COC(=O)C(NC(=O)c1ccccc1)OC | CO[CH]C(=O)OC + [NH]C(=O)c1ccccc1 | 361.8
nitro: COC(NC(=O)c1ccccc1)[N+](=O)[O-] | CO[CH][N+](=O)[O-] + [NH]C(=O)c1ccccc1 | 381.7
methylsulfonyl: COC(NC(=O)c1ccccc1)S(C)(=O)=O | CO[CH]S(C)(=O)=O + [NH]C(=O)c1ccccc1 | 389.7
cyclopropyl: COC(NC(=O)c1ccccc1)C1CC1 | CO[CH]C1CC1 + [NH]C(=O)c1ccccc1 | 394.5
chloro: COC(Cl)NC(=O)c1ccccc1 | CO[CH]Cl + [NH]C(=O)c1ccccc1 | 394.5
acetamido: COC(NC(C)=O)NC(=O)c1ccccc1 | CO[CH]NC(C)=O + [NH]C(=O)c1ccccc1 | 395.7
methyl: COC(C)NC(=O)c1ccccc1 | C[CH]OC + [NH]C(=O)c1ccccc1 | 398.8
amino: COC(N)NC(=O)c1ccccc1 | CO[CH]N + [NH]C(=O)c1ccccc1 | 399.4
tert-butyl: COC(NC(=O)c1ccccc1)C(C)(C)C | CO[CH]C(C)(C)C + [NH]C(=O)c1ccccc1 | 401.4
acetoxy: COC(NC(=O)c1ccccc1)OC(C)=O | CO[CH]OC(C)=O + [NH]C(=O)c1ccccc1 | 410.1
aminomethyl: COC(CN)NC(=O)c1ccccc1 | CO[CH]CN + [NH]C(=O)c1ccccc1 | 410.9

dimethylphosphino: CC(=O)c1ccc(P(C)C)cc1 | CC(=O)c1c[c]c(P(C)C)cc1 + [H] | 466.4
isopropyl: CC(=O)c1ccc(C(C)C)cc1 | CC(=O)c1c[c]c(C(C)C)cc1 + [H] | 469.3
4-fluorophenyl: CC(=O)c1ccc(-c2ccc(F)cc2)cc1 | CC(=O)c1c[c]c(-c2ccc(F)cc2)cc1 + [H] | 470.5
methyl: CC(=O)c1ccc(C)cc1 | CC(=O)c1c[c]c(C)cc1 + [H] | 471.0
carboxymethyl: CC(=O)c1ccc(CC(=O)O)cc1 | CC(=O)c1c[c]c(CC(=O)O)cc1 + [H] | 471.2
cyanomethyl: CC(=O)c1ccc(CC#N)cc1 | CC(=O)c1c[c]c(CC#N)cc1 + [H] | 471.8
mercapto: CC(=O)c1ccc(S)cc1 | CC(=O)c1c[c]c(S)cc1 + [H] | 472.1
amino: CC(=O)c1ccc(N)cc1 | CC(=O)c1c[c]c(N)cc1 + [H] | 473.6
methoxycarbonyl: COC(=O)c1ccc(C(C)=O)cc1 | COC(=O)c1[c]cc(C(C)=O)cc1 + [H] | 476.9
bromo: CC(=O)c1ccc(Br)cc1 | CC(=O)c1c[c]c(Br)cc1 + [H] | 477.2
trifluoromethyl: CC(=O)c1ccc(C(F)(F)F)cc1 | CC(=O)c1c[c]c(C(F)(F)F)cc1 + [H] | 477.8
fluoro: CC(=O)c1ccc(F)cc1 | CC(=O)c1c[c]c(F)cc1 + [H] | 482.0

H: O=CCC(=O)CCl | O=C[CH]C(=O)CCl + [H] | 380.0
carboxymethyl: O=C(O)CC(=O)CC(=O)CCl | O=C(O)CC(=O)[CH]C(=O)CCl + [H] | 385.4
isopropyl: CC(C)C(=O)CC(=O)CCl | CC(C)C(=O)[CH]C(=O)CCl + [H] | 387.8
dimethylamino: CN(C)C(=O)CC(=O)CCl | CN(C)C(=O)[CH]C(=O)CCl + [H] | 387.8
mercapto: O=C(S)CC(=O)CCl | O=C(S)[CH]C(=O)CCl + [H] | 390.0
methoxy: COC(=O)CC(=O)CCl | COC(=O)[CH]C(=O)CCl + [H] | 392.9